Reaction enthalpies from bond strengths (computed, gas phase, 298.15 K, bond dissociation enthalpies in kcal/mol, ±0.5 kcal/mol):

OOCC=CCF + Br → FCC=CCBr + OO: ΔH -0.6 kcal/mol
  broken: C-O in OOCC=CCF 55.1, Br-H in Br 87.2
  formed: C-Br in FCC=CCBr 56.0, O-H in OO 86.9